Isomers of C10H21OP (computed, isolated molecules, 298.15 K, ±0.9 kJ/mol)

isomer	ΔH relative to the lowest isomer listed (kJ/mol)
CCO[C@@H]1CCCC[C@H]1P(C)C	0
CCO[C@@H]1CCCC[C@@H]1P(C)C	1